Conformers (computed, isolated molecules, atoms numbered as in the SMILES, hydrogens last, ±0.1 kcal/mol):

**C[C@@H]1CCNC[C@H]1C[C@@H](/C=C\N1CCCCCC1)c1cocn1**

conformer	shape	ΔE (kcal/mol)
1	C6-C7-C8-C9 -58°; C7-C8-C9-C10 92°; C8-C9-C10-C11 -118°; C10-C11-N12-C13 171°; C8-C9-C19-C20 115°; C1 on C2 equatorial; C8 on C7 equatorial	0.00
2	C6-C7-C8-C9 -74°; C7-C8-C9-C10 176°; C8-C9-C10-C11 -104°; C10-C11-N12-C13 -162°; C8-C9-C19-C20 121°; C1 on C2 equatorial; C8 on C7 equatorial	0.11
3	C6-C7-C8-C9 -159°; C7-C8-C9-C10 71°; C8-C9-C10-C11 -114°; C10-C11-N12-C13 -12°; C8-C9-C19-C20 -127°; C1 on C2 axial; C8 on C7 axial	1.57
4	C6-C7-C8-C9 -80°; C7-C8-C9-C10 163°; C8-C9-C10-C11 18°; C10-C11-N12-C13 78°; C8-C9-C19-C20 123°; C1 on C2 equatorial; C8 on C7 equatorial	2.83
5	C6-C7-C8-C9 -163°; C7-C8-C9-C10 61°; C8-C9-C10-C11 22°; C10-C11-N12-C13 84°; C8-C9-C19-C20 119°; C1 on C2 axial; C8 on C7 axial	5.60

**C=C[C@@H](Cl)CO**

conformer	shape	ΔE (kcal/mol)
1	C1-C2-C3-Cl4 120°; C2-C3-C5-O6 179°; C3-C5-O6-H13 58°	0.00
2	C1-C2-C3-Cl4 114°; C2-C3-C5-O6 -59°; C3-C5-O6-H13 -61°	0.46
3	C1-C2-C3-Cl4 129°; C2-C3-C5-O6 65°; C3-C5-O6-H13 -58°	0.64
4	C1-C2-C3-Cl4 -122°; C2-C3-C5-O6 -62°; C3-C5-O6-H13 -55°	1.51
5	C1-C2-C3-Cl4 2°; C2-C3-C5-O6 -60°; C3-C5-O6-H13 -56°	1.52

**CC(=O)Nc1cccc(OCS(C)(=O)=O)c1**

conformer	shape	ΔE (kcal/mol)
1	C1-C2-N4-C5 -176°; C2-N4-C5-C6 -1°; C8-C9-O10-C11 -149°; C9-O10-C11-S12 -101°; O10-C11-S12-C13 -51°	0.00
2	C1-C2-N4-C5 176°; C2-N4-C5-C6 -162°; C8-C9-O10-C11 180°; C9-O10-C11-S12 -94°; O10-C11-S12-C13 70°	0.17
3	C1-C2-N4-C5 -176°; C2-N4-C5-C6 179°; C8-C9-O10-C11 179°; C9-O10-C11-S12 179°; O10-C11-S12-C13 57°	0.58
4	C1-C2-N4-C5 176°; C2-N4-C5-C6 -160°; C8-C9-O10-C11 173°; C9-O10-C11-S12 93°; O10-C11-S12-C13 57°	0.64
5	C1-C2-N4-C5 177°; C2-N4-C5-C6 -1°; C8-C9-O10-C11 -24°; C9-O10-C11-S12 99°; O10-C11-S12-C13 54°	0.97